**Reaction enthalpies from bond strengths, computed (gas phase, 298.15 K, bond dissociation enthalpies in kcal/mol, ±0.5 kcal/mol)**

CCCC#CCC(N)=O + hydrogen peroxide, OO -> CCCC#CO + NC(=O)CO
Broken: C-C in CCCC#CCC(N)=O 121.9, O-O in hydrogen peroxide, OO 50.1
Formed: C-O in CCCC#CO 120.4, C-O in NC(=O)CO 92.2
ΔH = 172.0 - 212.6 = -40.6 kcal/mol

C=CC=CC=CB(O)O + methane, C -> CC=CC=CC=CB(O)O + hydrogen, [H][H]
Broken: C-H in C=CC=CC=CB(O)O 111.9, C-H in methane, C 104.7
Formed: C-C in CC=CC=CC=CB(O)O 101.6, H-H in hydrogen, [H][H] 104.1
ΔH = 216.6 - 205.7 = 10.9 kcal/mol

C=CNC(C=C)C(=O)O + chlorine, ClCl -> C=CNCl + C=CC(Cl)C(=O)O
Broken: N-C in C=CNC(C=C)C(=O)O 53.8, Cl-Cl in chlorine, ClCl 57.8
Formed: N-Cl in C=CNCl 44.8, C-Cl in C=CC(Cl)C(=O)O 61.2
ΔH = 111.6 - 106.0 = 5.6 kcal/mol

O=CCOCC=O + chloromethane, CCl -> CC(=O)COCC=O + hydrogen chloride, Cl
Broken: C-H in O=CCOCC=O 88.7, C-Cl in chloromethane, CCl 83.6
Formed: C-C in CC(=O)COCC=O 84.4, H-Cl in hydrogen chloride, Cl 103.0
ΔH = 172.3 - 187.4 = -15.1 kcal/mol